## Computed electron affinities of radicals (gas phase, 298.15 K, machine-learned potential, ±1.9 kJ/mol)

radical           anion              electron affinity (kJ/mol)
NC(=O)[C](CO)CO   NC(=O)[C-](CO)CO   202
[NH]C(=O)C(CO)CO  [NH-]C(=O)C(CO)CO  327